Distorted molecules: calculated positions (Å), displacements from the relaxed shape (Å), forces (meV/Å, ±9) and work on the way back, half of force times distance (meV); atoms in the order of the SMILES, hydrogens last

C1=C[C@H]2[C@@H]1[C@@H]2c1ccco1

18
positions, displacements, forces, work
C 2.842 0.752 -0.276 0.000 0.000 0.000 -8 0 13 0
C 2.356 1.690 0.558 0.000 0.000 0.000 6 3 6 0
C 0.920 1.406 0.178 0.000 0.000 0.000 6 -34 -18 0
C 1.467 0.349 -0.761 0.000 0.000 0.000 -22 10 42 0
C 0.629 -0.066 0.441 0.000 0.000 0.000 33 -35 48 0
C -0.734 -0.549 0.190 0.000 0.000 0.000 -733 -667 334 0
C -1.693 -0.234 -0.723 0.000 0.000 0.000 -463 -499 293 0
C -2.815 -1.073 -0.433 0.000 0.000 0.000 -83 -2022 2219 0
C -2.513 -1.922 0.698 -0.059 -0.091 0.069 5133 9000 -7123 807
O -1.187 -1.525 1.025 0.000 0.000 0.000 -751 -945 619 0
H 3.815 0.303 -0.409 0.000 0.000 0.000 -2 0 -6 0
H 2.790 2.285 1.348 0.000 0.000 0.000 -9 -10 -9 0
H 0.119 2.098 -0.022 0.000 0.000 0.000 -10 20 -5 0
H 1.134 0.137 -1.763 0.000 0.000 0.000 -3 -1 -32 0
H 1.131 -0.543 1.272 0.000 0.000 0.000 -7 -2 -2 0
H -1.610 0.502 -1.503 0.000 0.000 0.000 -70 -19 -20 0
H -3.759 -1.107 -0.946 0.000 0.000 0.000 -32 114 -144 0
H -2.951 -2.594 1.198 0.000 0.000 0.000 -2985 -4916 3785 0

Sum of the work: 807 meV. Energy above the relaxed shape: 772 meV

O=[N+]([O-])[C@@H]1CCC=C[C@@H]1Cl

18
positions, displacements, forces, work
O 2.354 -1.331 1.306 0.000 0.000 0.000 -27 9 -3 0
N 1.798 -0.260 1.467 0.000 0.000 0.000 57 32 10 0
O 2.214 0.660 2.155 0.000 0.000 0.000 -20 -19 -13 0
C 0.483 -0.020 0.777 0.000 0.000 0.000 -69 -52 -2 0
C -0.021 -1.231 0.029 0.000 0.000 0.000 -21 -29 15 0
C -1.440 -0.935 -0.453 0.000 0.000 0.000 61 -59 50 0
C -1.559 0.430 -1.061 0.000 0.000 0.000 -94 406 -222 0
C -0.637 1.386 -0.926 0.000 0.000 0.000 -504 3590 -1801 0
C 0.610 1.198 -0.125 0.000 0.000 0.000 53 351 -172 0
Cl 2.019 1.024 -1.236 0.000 0.000 0.000 -16 -10 24 0
H -0.195 0.249 1.590 0.000 0.000 0.000 -3 -1 -3 0
H 0.638 -1.426 -0.817 0.000 0.000 0.000 8 2 -8 0
H -0.002 -2.107 0.671 0.000 0.000 0.000 3 5 0 0
H -2.145 -1.017 0.380 0.000 0.000 0.000 8 13 -8 0
H -1.747 -1.687 -1.181 0.000 0.000 0.000 11 29 -2 0
H -2.450 0.643 -1.638 0.000 0.000 0.000 10 -25 20 0
H -0.795 2.633 -1.554 -0.036 0.288 -0.145 543 -4216 2120 771
H 0.839 2.076 0.472 0.000 0.000 0.000 1 -26 -2 0

Sum of the work: 771 meV. Energy above the relaxed shape: 1036 meV

CSCC(=O)N(C)CCN

24
positions, displacements, forces, work
C -2.385 1.588 1.056 0.002 -0.008 0.016 749 872 -1053 11
S -1.501 0.322 1.935 0.017 0.006 -0.031 190 24 860 12
C -1.656 -1.042 0.797 0.018 0.013 0.008 -725 -423 -426 11
C -0.844 -0.781 -0.430 -0.001 -0.017 0.011 1406 -241 1031 -7
O -1.367 -0.242 -1.366 0.001 -0.015 0.043 -867 773 -1809 45
N 0.500 -1.039 -0.382 0.018 0.028 0.009 -722 -742 210 16
C 1.137 -1.587 0.808 0.001 -0.007 0.007 347 694 -691 5
C 1.346 -0.563 -1.450 -0.002 -0.017 -0.013 698 954 1262 17
C 2.043 0.763 -0.966 -0.017 0.027 0.034 1250 -1373 -2070 64
N 1.180 1.803 -0.543 -0.003 -0.015 0.036 -853 1789 -4003 84
H -1.938 1.733 0.052 0.007 0.005 -0.004 -226 -68 548 2
H -2.259 2.524 1.613 0.032 0.012 -0.002 -70 -305 -24 3
H -3.429 1.384 0.911 0.010 0.045 -0.026 -501 -261 183 11
H -1.394 -1.961 1.290 -0.017 -0.009 -0.035 152 -205 443 8
H -2.697 -1.126 0.469 0.015 0.022 -0.009 162 33 99 -1
H 1.204 -0.834 1.593 0.000 -0.002 0.000 68 -149 157 0
H 2.128 -1.911 0.516 -0.014 -0.023 -0.010 247 89 72 3
H 0.634 -2.461 1.149 0.014 -0.006 -0.039 -506 -546 402 10
H 0.731 -0.365 -2.298 0.008 -0.014 0.006 -381 91 -579 4
H 2.102 -1.312 -1.690 0.021 0.001 0.008 -38 -20 -27 1
H 2.741 0.504 -0.173 -0.002 -0.015 0.003 43 84 139 0
H 2.678 1.076 -1.856 0.001 -0.006 -0.025 -653 -11 1105 14
H 0.688 1.550 0.247 0.018 0.008 -0.004 -1404 -639 1916 19
H 0.463 1.995 -1.349 -0.024 0.003 -0.054 1633 -421 2256 81

Sum of the work: 413 meV. Energy above the relaxed shape: 422 meV

C=C[C@@H]([SiH3])O/C=C\O

18
positions, displacements, forces, work
C 0.499 0.128 2.246 0.000 0.000 0.000 1 -7 -19 0
C 0.980 -0.690 1.310 0.000 0.000 0.000 14 2 16 0
C 0.488 -0.754 -0.102 0.000 0.000 0.000 -1 31 19 0
Si -0.497 -2.345 -0.407 0.000 0.000 0.000 -31 0 8 0
O -0.396 0.318 -0.430 0.000 0.000 0.000 -93 -64 -35 0
C 0.233 1.523 -0.653 0.000 0.000 0.000 -3474 -433 -1505 0
C -0.417 2.464 -1.336 0.000 0.000 0.000 -69 -81 -14 0
O -1.665 2.295 -1.852 0.000 0.000 0.000 8 15 -4 0
H -0.286 0.835 2.019 0.000 0.000 0.000 -10 0 7 0
H 0.887 0.105 3.253 0.000 0.000 0.000 4 0 -2 0
H 1.768 -1.393 1.556 0.000 0.000 0.000 0 1 0 0
H 1.345 -0.740 -0.786 0.000 0.000 0.000 7 -5 -12 0
H -1.726 -2.294 0.404 0.000 0.000 0.000 12 -1 -7 0
H 0.333 -3.494 0.003 0.000 0.000 0.000 6 -6 0 0
H -0.830 -2.457 -1.838 0.000 0.000 0.000 2 3 -2 0
H 1.137 1.656 -0.264 -0.078 -0.012 -0.034 3607 516 1553 170
H 0.007 3.436 -1.517 0.000 0.000 0.000 1 23 -8 0
H -1.942 1.397 -1.641 0.000 0.000 0.000 13 4 7 0

Sum of the work: 170 meV. Energy above the relaxed shape: 157 meV

CC(=O)NCC(=O)/C=C(\O)C(F)(F)F

22
positions, displacements, forces, work
C 0.866 3.880 1.825 0.008 0.019 -0.026 -2079 -312 1635 33
C 0.176 2.558 1.943 0.035 0.020 0.012 -1439 -1519 97 40
O -0.541 2.193 2.877 0.010 -0.030 -0.006 729 855 -90 9
N 0.292 1.706 0.888 -0.007 -0.006 0.022 1605 1299 -1569 27
C -0.317 0.443 0.849 0.020 0.014 0.004 -543 -824 869 9
C 0.025 -0.355 -0.347 -0.033 -0.024 0.043 2229 1979 -1368 90
O 0.829 0.122 -1.180 -0.003 -0.042 0.033 -322 22 279 -5
C -0.506 -1.620 -0.570 0.003 0.035 -0.002 -1353 -3011 237 55
C -0.164 -2.385 -1.653 0.018 -0.011 0.011 -525 1151 299 9
O 0.616 -1.988 -2.629 -0.015 -0.006 -0.003 -58 -1099 -516 -5
C -0.747 -3.740 -1.942 -0.013 0.019 -0.020 427 -829 1426 25
F -1.530 -4.162 -0.932 0.017 -0.015 0.010 -255 433 -452 8
F -1.412 -3.759 -3.069 0.008 0.024 -0.007 -424 55 -338 0
F 0.229 -4.644 -2.010 -0.024 0.003 0.006 314 -28 -375 5
H 0.093 4.646 1.831 -0.023 -0.009 0.011 27 21 -103 1
H 1.415 4.003 2.725 -0.031 0.012 -0.031 733 251 664 20
H 1.447 3.960 0.983 -0.058 0.018 0.002 1442 207 -1874 42
H 0.852 1.950 0.063 -0.038 0.002 -0.025 -371 -181 685 2
H -1.389 0.514 0.856 0.038 -0.006 -0.013 -775 107 231 17
H -0.054 -0.142 1.731 0.015 0.020 0.005 -57 -101 169 1
H -1.178 -2.088 0.153 0.007 -0.026 -0.011 218 300 -239 2
H 0.905 -1.105 -2.389 -0.029 -0.028 -0.015 474 1224 334 27

Sum of the work: 411 meV. Energy above the relaxed shape: 400 meV